## Molecules in contact, calculated (gas phase, best geometry found, against the relaxed molecules far apart, machine-learned potential, ±0.4 kJ/mol)

| pair | energy gained on contact (kJ/mol) |
| --- | --- |
| CSCC(F)F with ammonia (N) | 9 |
| COCC(N)=S with benzene (c1ccccc1) | 20 |
| OC1=C[C@@H]1CF with fluorobenzene (Fc1ccccc1) | 20 |
| hydrogen fluoride (F) with indole (c1ccc2[nH]ccc2c1) | 22 |
| acetaldehyde (CC=O) with hydrazine (NN) | 23 |
| CCS(C)(=O)=O with chloromethane (CCl) | 23 |
| C#C/C=N/O with hydrogen cyanide (C#N) | 24 |
| guanidinium (NC(N)=[NH2+]) with urea (NC(N)=O) | 116 |

16
CSCC(F)F and N, energy gained on contact 9 kJ/mol
C 1.1716 1.0340 2.5176
S 1.0195 -0.4655 1.5281
C 0.5634 0.2275 -0.0669
C -0.8811 0.6293 -0.2125
F -1.2021 1.6305 0.6535
F -1.7111 -0.4097 0.0670
H 1.8415 1.7406 2.0315
H 0.2058 1.4952 2.6945
H 1.6095 0.7311 3.4657
H 0.7585 -0.5338 -0.8204
H 1.1871 1.0940 -0.2896
H -1.1095 0.9737 -1.2205
N -0.6861 -1.8160 -2.5403
H -1.1028 -1.7810 -3.4611
H -0.2171 -2.7099 -2.4735
H -1.4471 -1.8399 -1.8732

25
COCC(N)=S and c1ccccc1, energy gained on contact 20 kJ/mol
C 0.9412 -1.7804 -0.0787
O -0.0797 -2.4768 -0.7820
C -0.8334 -1.6264 -1.6159
C -2.0722 -1.0670 -0.9395
N -2.3162 -1.5963 0.2566
S -3.0117 0.0661 -1.6774
H 1.6848 -1.3867 -0.7738
H 0.5348 -0.9515 0.5048
H 1.4127 -2.4994 0.5852
H -1.1662 -2.2080 -2.4747
H -0.2376 -0.7876 -1.9806
H -3.1402 -1.3213 0.7598
H -1.7108 -2.3265 0.5955
C 0.2520 1.4773 1.8856
C -0.5524 1.6618 0.7654
C 0.0291 1.8522 -0.4853
C 1.4144 1.8559 -0.6135
C 2.2195 1.6631 0.5055
C 1.6384 1.4739 1.7554
H -0.1985 1.3356 2.8582
H -1.6298 1.6545 0.8554
H -0.6036 1.9877 -1.3514
H 1.8666 2.0087 -1.5838
H 3.2958 1.6639 0.4036
H 2.2629 1.3273 2.6257

23
OC1=C[C@@H]1CF and Fc1ccccc1, energy gained on contact 20 kJ/mol
O -0.8220 0.5824 1.3480
C 0.5029 0.4541 1.3486
C 1.6473 0.3132 0.7634
C 1.6334 0.4250 2.2953
C 1.8928 -0.7869 3.1369
F 3.2653 -0.9992 3.2589
H -1.1395 0.5509 0.4357
H 2.2806 0.2342 -0.0974
H 1.9681 1.3557 2.7518
H 1.5013 -0.6719 4.1482
H 1.4618 -1.6744 2.6730
F 1.3820 0.3119 -2.5617
C 0.0970 0.1648 -2.2046
C -0.3562 -1.0970 -1.8618
C -1.6874 -1.2422 -1.4878
C -2.5367 -0.1383 -1.4601
C -2.0500 1.1198 -1.8069
C -0.7186 1.2817 -2.1821
H 0.3256 -1.9336 -1.8824
H -2.0589 -2.2181 -1.2115
H -3.5697 -0.2571 -1.1686
H -2.7046 1.9788 -1.7843
H -0.3147 2.2461 -2.4506